Tautomeric equilibria, calculated (isolated molecules, 298.15 K, machine-learned potential, ±0.015 eV)

tautomer A: tautomer B, ΔH (A to B) (eV), ΔG (A to B) (eV)
- C=C1NC=C(OC)N1: COc1cnc(C)[nH]1, -1.152, -1.174
- COc1c[nH]c(C)n1: COc1cnc(C)[nH]1, 0.102, 0.126
- N#CC(N)(O)C=[N+]([O-])O: N#CC(N)(O)C[N+](=O)[O-], -0.498, -0.494
- NCN=C(S)NS: NCNC(=S)NS, -0.661, -0.634
- NCNC(S)=NS: NCNC(=S)NS, -0.449, -0.439
- [O-][N+](O)=C(Br)CO: O=[N+]([O-])C(Br)CO, -0.500, -0.493